# Isomers of C5H7BrO4S (computed, isolated molecules, 298.15 K, ±0.9 kJ/mol)

isomer: ΔH relative to the lowest isomer listed (kJ/mol)
CS(=O)(=O)/C=C\C(=O)OCBr: 14.9
CS(=O)(=O)/C=C/C(=O)OCBr: 0.0